# Bond strengths of O=C(Nc1cnccn1)C1CNC(NC(=O)C2CN2)SC1, calculated (isolated molecules, 298.15 K, ±0.03 eV)

bond: radicals formed | bond dissociation enthalpy (eV)
- C-N: [NH]C(=O)C1CNC(NC(=O)C2CN2)SC1 + [c]1cnccn1 | 4.885
- N-H: O=C(Nc1cnccn1)C1CNC([N]C(=O)C2CN2)SC1 + hydrogen atom ([H]) | 4.771
- C-H: O=C(Nc1[c]nccn1)C1CNC(NC(=O)C2CN2)SC1 + hydrogen atom ([H]) | 4.706
- C-H: O=C(Nc1cn[c]cn1)C1CNC(NC(=O)C2CN2)SC1 + hydrogen atom ([H]) | 4.704
- N-H: O=C([N]c1cnccn1)C1CNC(NC(=O)C2CN2)SC1 + hydrogen atom ([H]) | 4.686
- C-H: O=C(Nc1cnc[c]n1)C1CNC(NC(=O)C2CN2)SC1 + hydrogen atom ([H]) | 4.665
- C-H: O=C(Nc1cnccn1)C1CNC(NC(=O)C2[CH]N2)SC1 + hydrogen atom ([H]) | 4.622
- C-H: O=C(NC1NCC(C(=O)Nc2cnccn2)CS1)[C]1CN1 + hydrogen atom ([H]) | 4.557
- C-N: [NH]C1NCC(C(=O)Nc2cnccn2)CS1 + O=[C]C1CN1 | 4.253
- N-H: O=C(Nc1cnccn1)C1C[N]C(NC(=O)C2CN2)SC1 + hydrogen atom ([H]) | 4.253
- C-C: O=[C]NC1NCC(C(=O)Nc2cnccn2)CS1 + [CH]1CN1 | 4.224
- N-H: O=C(Nc1cnccn1)C1CNC(NC(=O)C2C[N]2)SC1 + hydrogen atom ([H]) | 4.213
- C-H: O=C(Nc1cnccn1)[C]1CNC(NC(=O)C2CN2)SC1 + hydrogen atom ([H]) | 4.149
- C-H: O=C(Nc1cnccn1)C1[CH]SC(NC(=O)C2CN2)NC1 + hydrogen atom ([H]) | 4.038
- C-H: O=C(Nc1cnccn1)C1[CH]NC(NC(=O)C2CN2)SC1 + hydrogen atom ([H]) | 4.027
- C-C: O=[C]Nc1cnccn1 + O=C(NC1NC[CH]CS1)C1CN1 | 3.947
- C-N: O=C(Nc1cnccn1)C1CN[CH]SC1 + [NH]C(=O)C1CN1 | 3.944
- C-N: O=[C]C1CNC(NC(=O)C2CN2)SC1 + [NH]c1cnccn1 | 3.932
- C-H: O=C(Nc1cnccn1)C1CN[C](NC(=O)C2CN2)SC1 + hydrogen atom ([H]) | 3.804